## Isomers, calculated (gas phase, 298.15 K)

### C5H13NO2S2 (±1.9 kJ/mol)

isomer	enthalpy above the lowest of these (kJ/mol)
CC(C)CS(=O)(=O)NCS	0.0
C[S@](=O)C[C@@H](CN)[S@](C)=O	130.4

### C5H10N2 (±0.7 kJ/mol)

isomer	enthalpy above the lowest of these (kJ/mol)
N/N=C/C1CCC1	0.0
N/N=C\C1CCC1	4.3

### C11H18N4O2S (±1.2 kJ/mol)

isomer	enthalpy above the lowest of these (kJ/mol)
CN(C)[C@H]1c2n[nH]nc2OC[C@@]2(S)OCCC[C@H]12	0.0
CN(C)[C@H]1c2n[nH]nc2OC[C@]2(S)OCCC[C@@H]12	2.5
CN(C)[C@H]1c2n[nH]nc2OC[C@]2(S)OCCC[C@H]12	5.2
CN(C)[C@H]1c2n[nH]nc2OC[C@@]2(S)OCCC[C@@H]12	14.7

### C12H15NO (±1 kJ/mol)

isomer	enthalpy above the lowest of these (kJ/mol)
C/N=C(/Cc1ccccc1)C[C@H]1CO1	0.0
C/N=C(\Cc1ccccc1)C[C@H]1CO1	1.4

### C6H11NO6S (±3 kJ/mol)

isomer	enthalpy above the lowest of these (kJ/mol)
CC(=O)N[C@H](O)C(=O)OCS(C)(=O)=O	0.0
CC(=O)OCOC(=O)[C@H](N)S(C)(=O)=O	6.7
CC(=O)O[C@H](N)C(=O)OCS(C)(=O)=O	10.7
COC(=O)COC(=O)[C@H](N)S(C)(=O)=O	37.3
C[C@H](CS(C)(=O)=O)OC(=O)C[N+](=O)[O-]	284.3

### C7H10F3NO2 (±1 kJ/mol)

isomer	enthalpy above the lowest of these (kJ/mol)
O=C(O)[C@H]1CCN[C@@H](C(F)(F)F)C1	0.0
O=C(O)[C@H]1CCN[C@H](C(F)(F)F)C1	3.9

### C8H16O (±0.8 kJ/mol)

isomer	enthalpy above the lowest of these (kJ/mol)
CCO[C@H]1CCC[C@@H]1C	0.0
CCO[C@H]1CCC[C@H]1C	1.0

### C4H7NO2 (±0.7 kJ/mol)

isomer	enthalpy above the lowest of these (kJ/mol)
CC(=O)/C=C(/N)O	0.0
CC(=O)/C=C(\N)O	25.4